Electron affinities of radicals, computed (gas phase, 298.15 K, machine-learned potential, ±2 kJ/mol)

radical: anion | electron affinity (kJ/mol)
[CH2]S(=O)(=O)CCCCCC#N: [CH2-]S(=O)(=O)CCCCCC#N | 248
CS(=O)(=O)[CH]CCCCC#N: CS(=O)(=O)[CH-]CCCCC#N | 221
CS(=O)(=O)CCCC[CH]C#N: CS(=O)(=O)CCCC[CH-]C#N | 171